Conformers, computed (gas phase, atoms numbered as in the SMILES, hydrogens last, ±0.4 kJ/mol):

**C=CN(C(=O)c1nnn[nH]1)c1nccc(S(=O)(=O)NP(C)C)n1**

{"conformer": "1", "shape": "C1-C2-N3-C4 -172°; C2-N3-C4-O5 3°; N3-C4-C6-N7 7°; C2-N3-C11-N12 74°; C14-C15-S16-O17 9°", "energy_above_the_lowest_kj_per_mol": 0.00}
{"conformer": "2", "shape": "C1-C2-N3-C4 -1°; C2-N3-C4-O5 18°; N3-C4-C6-N7 41°; C2-N3-C11-N12 27°; C14-C15-S16-O17 -26°", "energy_above_the_lowest_kj_per_mol": 4.75}
{"conformer": "3", "shape": "C1-C2-N3-C4 -7°; C2-N3-C4-O5 20°; N3-C4-C6-N7 25°; C2-N3-C11-N12 39°; C14-C15-S16-O17 28°", "energy_above_the_lowest_kj_per_mol": 6.82}
{"conformer": "4", "shape": "C1-C2-N3-C4 -175°; C2-N3-C4-O5 1°; N3-C4-C6-N7 5°; C2-N3-C11-N12 -97°; C14-C15-S16-O17 30°", "energy_above_the_lowest_kj_per_mol": 10.55}
{"conformer": "5", "shape": "C1-C2-N3-C4 -175°; C2-N3-C4-O5 5°; N3-C4-C6-N7 11°; C2-N3-C11-N12 -112°; C14-C15-S16-O17 -119°", "energy_above_the_lowest_kj_per_mol": 28.25}

**C=CN([C@@H](O)NN)[C@@]1(Cc2nc(C)n[nH]2)CCC[C@@H](B(O)O)C1**

{"conformer": "1", "shape": "C1-C2-N3-C4 24°; C2-N3-C4-O5 131°; N3-C4-O5-H28 -73°; N3-C4-N6-N7 166°; C4-N6-N7-H30 81°; N3 on C8 equatorial; C9 on C8 axial; B20 on C19 equatorial", "energy_above_the_lowest_kj_per_mol": 0.00}
{"conformer": "2", "shape": "C1-C2-N3-C4 76°; C2-N3-C4-O5 -48°; N3-C4-O5-H28 43°; N3-C4-N6-N7 -72°; C4-N6-N7-H30 -36°; N3 on C8 equatorial; C9 on C8 axial; B20 on C19 equatorial", "energy_above_the_lowest_kj_per_mol": 9.23}
{"conformer": "3", "shape": "C1-C2-N3-C4 92°; C2-N3-C4-O5 -64°; N3-C4-O5-H28 66°; N3-C4-N6-N7 168°; C4-N6-N7-H30 -34°; N3 on C8 equatorial; C9 on C8 axial; B20 on C19 equatorial", "energy_above_the_lowest_kj_per_mol": 16.86}
{"conformer": "4", "shape": "C1-C2-N3-C4 93°; C2-N3-C4-O5 -69°; N3-C4-O5-H28 39°; N3-C4-N6-N7 -79°; C4-N6-N7-H30 162°; N3 on C8 equatorial; C9 on C8 axial; B20 on C19 equatorial", "energy_above_the_lowest_kj_per_mol": 21.59}
{"conformer": "5", "shape": "C1-C2-N3-C4 148°; C2-N3-C4-O5 -34°; N3-C4-O5-H28 -90°; N3-C4-N6-N7 164°; C4-N6-N7-H30 -105°; hydrogen bond O21-H···N14 2.23 Å", "energy_above_the_lowest_kj_per_mol": 45.85}

**C=CN([C@@H](O)NN)[C@@]1(Cc2nc(C)n[nH]2)CCC[C@H](B(O)O)C1**

{"conformer": "1", "shape": "C1-C2-N3-C4 -23°; C2-N3-C4-O5 -44°; N3-C4-O5-H28 49°; N3-C4-N6-N7 -172°; C4-N6-N7-H30 29°; N3 on C8 axial; C9 on C8 equatorial; B20 on C19 equatorial; hydrogen bond N15-H···O5 2.11 Å", "energy_above_the_lowest_kj_per_mol": 0.00}
{"conformer": "2", "shape": "C1-C2-N3-C4 -15°; C2-N3-C4-O5 92°; N3-C4-O5-H28 -47°; N3-C4-N6-N7 96°; C4-N6-N7-H30 -72°; N3 on C8 axial; C9 on C8 equatorial; B20 on C19 equatorial; hydrogen bond N7-H···N11 2.14 Å", "energy_above_the_lowest_kj_per_mol": 17.29}
{"conformer": "3", "shape": "C1-C2-N3-C4 1°; C2-N3-C4-O5 168°; N3-C4-O5-H28 95°; N3-C4-N6-N7 -73°; C4-N6-N7-H30 84°", "energy_above_the_lowest_kj_per_mol": 54.49}
{"conformer": "4", "shape": "C1-C2-N3-C4 28°; C2-N3-C4-O5 -80°; N3-C4-O5-H28 169°; N3-C4-N6-N7 59°; C4-N6-N7-H30 81°", "energy_above_the_lowest_kj_per_mol": 57.71}

**C=CN([C@@H](O)NN)[C@]1(Cc2nc(C)n[nH]2)CCC[C@@H](B(O)O)C1**

{"conformer": "1", "shape": "C1-C2-N3-C4 -29°; C2-N3-C4-O5 -45°; N3-C4-O5-H28 63°; N3-C4-N6-N7 153°; C4-N6-N7-H30 92°; N3 on C8 axial; C9 on C8 equatorial; B20 on C19 equatorial; hydrogen bond N15-H···O5 2.06 Å", "energy_above_the_lowest_kj_per_mol": 0.00}
{"conformer": "2", "shape": "C1-C2-N3-C4 148°; C2-N3-C4-O5 -98°; N3-C4-O5-H28 76°; N3-C4-N6-N7 -92°; C4-N6-N7-H30 -101°; N3 on C8 axial; C9 on C8 equatorial; B20 on C19 equatorial", "energy_above_the_lowest_kj_per_mol": 44.51}

**C=CN([C@@H](O)NN)[C@]1(Cc2nc(C)n[nH]2)CCC[C@H](B(O)O)C1**

{"conformer": "1", "shape": "C1-C2-N3-C4 28°; C2-N3-C4-O5 125°; N3-C4-O5-H28 -59°; N3-C4-N6-N7 82°; C4-N6-N7-H30 -149°; N3 on C8 equatorial; C9 on C8 axial; B20 on C19 equatorial; hydrogen bond O21-H···N11 2.10 Å", "energy_above_the_lowest_kj_per_mol": 0.00}
{"conformer": "2", "shape": "C1-C2-N3-C4 170°; C2-N3-C4-O5 136°; N3-C4-O5-H28 -64°; N3-C4-N6-N7 178°; C4-N6-N7-H30 -85°; N3 on C8 equatorial; C9 on C8 axial; B20 on C19 equatorial; hydrogen bond O22-H···N11 2.07 Å", "energy_above_the_lowest_kj_per_mol": 25.46}
{"conformer": "3", "shape": "C1-C2-N3-C4 82°; C2-N3-C4-O5 -86°; N3-C4-O5-H28 59°; N3-C4-N6-N7 -178°; C4-N6-N7-H30 -88°; N3 on C8 equatorial; C9 on C8 axial; B20 on C19 equatorial; hydrogen bond N15-H···O5 2.06 Å", "energy_above_the_lowest_kj_per_mol": 26.59}
{"conformer": "4", "shape": "C1-C2-N3-C4 18°; C2-N3-C4-O5 -68°; N3-C4-O5-H28 -175°; N3-C4-N6-N7 -173°; C4-N6-N7-H30 99°", "energy_above_the_lowest_kj_per_mol": 30.90}
{"conformer": "5", "shape": "C1-C2-N3-C4 35°; C2-N3-C4-O5 113°; N3-C4-O5-H28 -81°; N3-C4-N6-N7 169°; C4-N6-N7-H30 83°; N3 on C8 equatorial; C9 on C8 axial; B20 on C19 equatorial; hydrogen bond N6-H···N11 2.13 Å; hydrogen bond N15-H···O22 2.23 Å", "energy_above_the_lowest_kj_per_mol": 34.24}

**C=CN(C)C(=O)c1cccc2cc(/C=N/O)cc(CN)c12**

{"conformer": "1", "shape": "C1-C2-N3-C4 0°; C2-N3-C5-O6 174°; N3-C5-C7-C8 -89°; C12-C13-C14-N15 -180°; C14-N15-O16-H33 -180°; hydrogen bond N20-H···O6 2.15 Å", "energy_above_the_lowest_kj_per_mol": 0.00}
{"conformer": "2", "shape": "C1-C2-N3-C4 1°; C2-N3-C5-O6 -174°; N3-C5-C7-C8 84°; C12-C13-C14-N15 1°; C14-N15-O16-H33 -180°; hydrogen bond N20-H···O6 2.12 Å", "energy_above_the_lowest_kj_per_mol": 4.15}
{"conformer": "3", "shape": "C1-C2-N3-C4 2°; C2-N3-C5-O6 -171°; N3-C5-C7-C8 77°; C12-C13-C14-N15 -178°; C14-N15-O16-H33 179°; hydrogen bond N20-H···O6 2.17 Å", "energy_above_the_lowest_kj_per_mol": 5.32}
{"conformer": "4", "shape": "C1-C2-N3-C4 2°; C2-N3-C5-O6 -171°; N3-C5-C7-C8 76°; C12-C13-C14-N15 -2°; C14-N15-O16-H33 180°; hydrogen bond N20-H···O6 2.16 Å", "energy_above_the_lowest_kj_per_mol": 8.02}
{"conformer": "5", "shape": "C1-C2-N3-C4 -2°; C2-N3-C5-O6 179°; N3-C5-C7-C8 101°; C12-C13-C14-N15 -1°; C14-N15-O16-H33 -180°", "energy_above_the_lowest_kj_per_mol": 8.84}